Geometry (computed, isolated molecules, Å, at the energy minimum):

C#C[C@H]1O[C@H]([C@@H](S)C[C@H](F)c2cnnnc2C(=O)OC)CCCS1, C15H18FN3O3S2:

Rotational constants (GHz): 0.344, 0.132, 0.120

42
C#C[C@H]1O[C@H]([C@@H](S)C[C@H](F)c2cnnnc2C(=O)OC)CCCS1 C15H18FN3O3S2
H 4.3056 3.2558 0.3545
O -2.2564 -2.9231 1.2088
C -3.3793 -1.4802 -0.3296
H 0.8854 1.7538 0.8350
H 2.2546 2.9690 -1.0020
N -5.6237 -0.9986 -0.1367
H 0.2077 -3.0513 0.3085
F -1.9878 1.1566 -2.4887
H 3.2806 1.5453 -1.0116
C 0.6986 -0.6532 2.4154
S 2.5690 1.1773 2.9026
N -5.4749 0.0946 -0.8675
H 0.7084 0.2607 -3.3683
H 4.6152 2.2438 2.5013
H -4.2237 1.3158 -1.9305
C -2.3178 -2.4506 0.1081
S 1.3265 -0.1901 -2.2706
H 0.2831 -3.5731 -1.3990
C 1.9984 -0.2268 1.8936
H 4.4045 0.8993 1.3847
O 1.9833 0.0234 0.5059
C -0.8164 0.4208 -0.5777
H -1.3907 -0.7458 -2.2923
H 2.7134 -1.0407 2.0058
H -1.2758 1.1806 0.0615
H -0.6188 -0.4515 0.0445
C -0.3694 -1.0403 2.8192
N -4.5962 -1.7720 0.1440
C -1.7988 0.0444 -1.6662
H -1.3120 -1.4076 3.1478
C 2.6317 2.1537 -0.3801
C 3.9067 1.7617 1.8290
C -0.3346 -3.5161 -0.5113
C 3.4299 2.7540 0.7732
C -3.1404 -0.3619 -1.1189
H 0.3209 1.8882 -1.6591
H -0.6854 -4.4983 -0.2080
O -1.4525 -2.6885 -0.8805
C -4.2711 0.4110 -1.3444
C 0.5045 0.9649 -1.1129
C 1.4616 1.2736 0.0386
H 2.8363 3.5213 1.2741

Fc1ccc2c(C(F)(F)F)c[nH]c2c1, C9H5F4N:

Rotational constants (GHz): 1.597, 0.414, 0.349

19
Fc1ccc2c(C(F)(F)F)c[nH]c2c1 C9H5F4N
C -1.3662 -0.2026 1.6158
C -0.2924 -1.1192 -0.1262
C 1.0878 -1.4389 -1.9945
C -0.5858 0.7829 1.0855
H -2.0333 -0.1683 2.4582
F 0.7517 2.5076 1.9336
N -1.1906 -1.3514 0.8883
H 1.3666 1.7581 -0.9092
C 1.5243 -0.1112 -1.9427
H -1.6526 -2.2218 1.0690
C -0.4985 2.1729 1.5788
C 0.1166 0.2255 -0.0347
H -0.1182 -3.0171 -1.1975
F -0.8715 3.0634 0.6461
H 2.2350 0.2308 -2.6794
F -1.2801 2.3675 2.6476
C 0.1851 -1.9846 -1.1117
F 1.5826 -2.2234 -2.9675
C 1.0394 0.7298 -0.9598

Nc1ccc(C(=O)O)[nH]1, C5H6N2O2:

Rotational constants (GHz): 4.198, 1.081, 0.861

15
Nc1ccc(C(=O)O)[nH]1 C5H6N2O2
C -0.0476 1.2519 -0.6768
C 0.5778 -2.0408 0.5933
C 0.0137 -0.7380 0.3317
N 0.6292 0.0827 -0.5892
H 1.3098 2.5052 -1.4850
H -0.2442 3.0433 -1.5369
C -1.0823 -0.0644 0.8257
H -1.8356 1.9879 0.3565
H 1.4147 -0.2043 -1.1465
C -1.1226 1.1989 0.1937
N 0.3452 2.2284 -1.5926
H 0.3454 -3.5870 1.5955
O -0.1181 -2.7457 1.5084
H -1.7593 -0.4449 1.5695
O 1.5738 -2.4734 0.0527

NC(=O)[C@H]1CCN(C(=O)O)C(=O)C1, C7H10N2O4:

Rotational constants (GHz): 1.462, 0.584, 0.520

23
NC(=O)[C@H]1CCN(C(=O)O)C(=O)C1 C7H10N2O4
O -3.3627 -1.6051 0.2559
H 1.7293 2.6939 -2.1668
N 1.9077 2.0496 -1.4179
C -0.6636 0.6855 1.0328
C -2.7236 -0.5675 0.7487
H -2.7080 -2.1642 -0.2377
C 1.4365 0.0207 -0.1559
H 1.0851 -0.1630 1.9495
H 1.2544 1.5090 1.4242
C -0.6540 -1.4614 -0.2448
H 1.0439 -1.6987 -1.4329
O -3.2487 0.3180 1.3651
O -1.2256 -2.4303 -0.7386
H 1.2745 -2.0743 0.2677
C 1.0987 0.9664 -1.2963
H -0.9202 1.5097 0.3665
H 2.5209 -0.0619 -0.0615
O 0.1305 0.7866 -2.0104
H -1.1064 0.9011 1.9995
C 0.8411 -1.3486 -0.4241
C 0.8383 0.5394 1.1514
H 2.7605 2.1298 -0.8995
N -1.3086 -0.5348 0.5253